# Bond strengths (calculated, isolated molecules, 298.15 K, ±1.9 kJ/mol)

## C1CC(C2COCO2)C1

bond  radicals formed                           bond dissociation enthalpy (kJ/mol)
C-C   [CH]1CCC1 + [CH]1COCO1                    369.6
C-H   [CH]1CC(C2COCO2)C1 + [H] (hydrogen atom)  419.1
C-H   [CH]1CCC1C1COCO1 + [H] (hydrogen atom)    420.4
C-H   C1C[C](C2COCO2)C1 + [H] (hydrogen atom)   414.6
C-H   C1CC([C]2COCO2)C1 + [H] (hydrogen atom)   393.5
C-H   [CH]1OCOC1C1CCC1 + [H] (hydrogen atom)    397.5
C-H   [CH]1OCC(C2CCC2)O1 + [H] (hydrogen atom)  390.4

## C1OCC(C2CO2)O1

bond  radicals formed                          bond dissociation enthalpy (kJ/mol)
C-C   [CH]1COCO1 + [CH]1CO1                    389.4
C-H   [CH]1OCC(C2CO2)O1 + [H] (hydrogen atom)  393.6
C-H   [CH]1OCOC1C1CO1 + [H] (hydrogen atom)    401.1
C-H   C1OC[C](C2CO2)O1 + [H] (hydrogen atom)   391.0
C-H   C1OCC([C]2CO2)O1 + [H] (hydrogen atom)   429.5
C-H   [CH]1OC1C1COCO1 + [H] (hydrogen atom)    437.1

## C=C(C)C1COCO1

bond  radicals formed                          bond dissociation enthalpy (kJ/mol)
C-C   C=[C]C1COCO1 + [CH3] (methyl radical)    424.9
C-C   C=[C]C + [CH]1COCO1                      400.1
C-H   [CH]=C(C)C1COCO1 + [H] (hydrogen atom)   469.8
C-H   [CH2]C(=C)C1COCO1 + [H] (hydrogen atom)  374.0
C-H   C=C(C)[C]1COCO1 + [H] (hydrogen atom)    340.7
C-H   C=C(C)C1[CH]OCO1 + [H] (hydrogen atom)   397.3
C-H   C=C(C)C1CO[CH]O1 + [H] (hydrogen atom)   391.9

## C=CC1COCO1

bond  radicals formed                      bond dissociation enthalpy (kJ/mol)
C-C   [CH]=C (vinyl radical) + [CH]1COCO1  406.7
C-H   [CH]=CC1COCO1 + [H] (hydrogen atom)  466.8
C-H   C=[C]C1COCO1 + [H] (hydrogen atom)   458.9
C-H   C=C[C]1COCO1 + [H] (hydrogen atom)   335.2
C-H   C=CC1[CH]OCO1 + [H] (hydrogen atom)  398.9
C-H   C=CC1CO[CH]O1 + [H] (hydrogen atom)  392.8

## C=CCC1COCO1

bond  radicals formed                        bond dissociation enthalpy (kJ/mol)
C-C   [CH]=C (vinyl radical) + [CH2]C1COCO1  424.9
C-C   [CH2]C=C (allyl radical) + [CH]1COCO1  304.6
C-H   [CH]=CCC1COCO1 + [H] (hydrogen atom)   466.1
C-H   C=[C]CC1COCO1 + [H] (hydrogen atom)    451.1
C-H   C=C[CH]C1COCO1 + [H] (hydrogen atom)   363.7
C-H   C=CC[C]1COCO1 + [H] (hydrogen atom)    397.3
C-H   C=CCC1[CH]OCO1 + [H] (hydrogen atom)   399.2
C-H   C=CCC1CO[CH]O1 + [H] (hydrogen atom)   391.2

## CC#CC1COCO1

bond  radicals formed                        bond dissociation enthalpy (kJ/mol)
C-C   [CH3] (methyl radical) + [C]#CC1COCO1  526.2
C-C   [C]#CC + [CH]1COCO1                    496.2
C-H   [CH2]C#CC1COCO1 + [H] (hydrogen atom)  381.7
C-H   CC#C[C]1COCO1 + [H] (hydrogen atom)    352.9
C-H   CC#CC1[CH]OCO1 + [H] (hydrogen atom)   401.1
C-H   CC#CC1CO[CH]O1 + [H] (hydrogen atom)   393.5

## CC(=O)CC1COCO1

bond  radicals formed                           bond dissociation enthalpy (kJ/mol)
C-C   [CH3] (methyl radical) + O=[C]CC1COCO1    356.8
C-C   C[C]=O (acetyl radical) + [CH2]C1COCO1    356.0
C-C   [CH2]C(C)=O + [CH]1COCO1                  344.1
C-H   [CH2]C(=O)CC1COCO1 + [H] (hydrogen atom)  405.9
C-H   CC(=O)[CH]C1COCO1 + [H] (hydrogen atom)   392.0
C-H   CC(=O)C[C]1COCO1 + [H] (hydrogen atom)    396.9
C-H   CC(=O)CC1[CH]OCO1 + [H] (hydrogen atom)   400.0
C-H   CC(=O)CC1CO[CH]O1 + [H] (hydrogen atom)   392.3